## Bonds broken and formed, computed (gas phase, 298.15 K, bond dissociation enthalpies in kJ/mol, from a machine-learned potential, ±2 kJ/mol)

CC(=O)CC1C=COC1 + Br (hydrogen bromide) → CBr (bromomethane) + O=CCC1C=COC1: ΔH 52.1 kJ/mol
  broken: C-C in CC(=O)CC1C=COC1 354.2, Br-H in Br (hydrogen bromide) 364.7
  formed: C-Br in CBr (bromomethane) 293.5, C-H in O=CCC1C=COC1 373.3

CCC1C=COC1 + F (hydrogen fluoride) → CF (fluoromethane) + CC1C=COC1: ΔH 59.7 kJ/mol
  broken: C-C in CCC1C=COC1 375.6, F-H in F (hydrogen fluoride) 570.3
  formed: C-F in CF (fluoromethane) 461.5, C-H in CC1C=COC1 424.7

ClCC1C=COC1 + N (ammonia) → NCC1C=COC1 + Cl (hydrogen chloride): ΔH 14.8 kJ/mol
  broken: C-Cl in ClCC1C=COC1 359.4, N-H in N (ammonia) 448.6
  formed: C-N in NCC1C=COC1 362.1, Cl-H in Cl (hydrogen chloride) 431.1

FC(F)(F)c1ccc(C2C=COC2)cc1 + OO (hydrogen peroxide) → OC1C=COC1 + Oc1ccc(C(F)(F)F)cc1: ΔH -234.9 kJ/mol
  broken: C-C in FC(F)(F)c1ccc(C2C=COC2)cc1 359.7, O-O in OO (hydrogen peroxide) 209.5
  formed: C-O in OC1C=COC1 334.2, C-O in Oc1ccc(C(F)(F)F)cc1 469.9